## Calculated enthalpies of isomers of C5H6N2O3 (gas phase, 298.15 K, from a machine-learned potential, ±0.8 kJ/mol)

isomer	relative enthalpy (kJ/mol)
C=C(/C=C/C(N)=O)[N+](=O)[O-]	0.0
C=C(/C=C\C(N)=O)[N+](=O)[O-]	13.7